## Bond dissociation enthalpy by substituent, calculated (gas phase, 298.15 K, machine-learned potential, ±2 kJ/mol)

{"substituent": "dimethylamino", "molecule": "CC(=O)Nc1cccc(C(=O)CN(C)C)c1", "product": "CC(=O)Nc1[c]ccc(C(=O)CN(C)C)c1 + [H]", "bond_dissociation_enthalpy_kj_per_mol": 473}
{"substituent": "tert-butyl", "molecule": "CC(=O)Nc1cccc(C(=O)CC(C)(C)C)c1", "product": "CC(=O)Nc1[c]ccc(C(=O)CC(C)(C)C)c1 + [H]", "bond_dissociation_enthalpy_kj_per_mol": 473}
{"substituent": "fluoro", "molecule": "CC(=O)Nc1cccc(C(=O)CF)c1", "product": "CC(=O)Nc1[c]ccc(C(=O)CF)c1 + [H]", "bond_dissociation_enthalpy_kj_per_mol": 473}
{"substituent": "acetoxy", "molecule": "CC(=O)Nc1cccc(C(=O)COC(C)=O)c1", "product": "CC(=O)Nc1[c]ccc(C(=O)COC(C)=O)c1 + [H]", "bond_dissociation_enthalpy_kj_per_mol": 473}
{"substituent": "vinyl", "molecule": "C=CCC(=O)c1cccc(NC(C)=O)c1", "product": "C=CCC(=O)c1cc[c]c(NC(C)=O)c1 + [H]", "bond_dissociation_enthalpy_kj_per_mol": 473}
{"substituent": "trifluoromethyl", "molecule": "CC(=O)Nc1cccc(C(=O)CC(F)(F)F)c1", "product": "CC(=O)Nc1[c]ccc(C(=O)CC(F)(F)F)c1 + [H]", "bond_dissociation_enthalpy_kj_per_mol": 474}
{"substituent": "hydroxymethyl", "molecule": "CC(=O)Nc1cccc(C(=O)CCO)c1", "product": "CC(=O)Nc1[c]ccc(C(=O)CCO)c1 + [H]", "bond_dissociation_enthalpy_kj_per_mol": 474}
{"substituent": "formyl", "molecule": "CC(=O)Nc1cccc(C(=O)CC=O)c1", "product": "CC(=O)Nc1[c]ccc(C(=O)CC=O)c1 + [H]", "bond_dissociation_enthalpy_kj_per_mol": 474}
{"substituent": "cyano", "molecule": "CC(=O)Nc1cccc(C(=O)CC#N)c1", "product": "CC(=O)Nc1[c]ccc(C(=O)CC#N)c1 + [H]", "bond_dissociation_enthalpy_kj_per_mol": 474}
{"substituent": "ethyl", "molecule": "CCCC(=O)c1cccc(NC(C)=O)c1", "product": "CCCC(=O)c1cc[c]c(NC(C)=O)c1 + [H]", "bond_dissociation_enthalpy_kj_per_mol": 474}
{"substituent": "nitro", "molecule": "CC(=O)Nc1cccc(C(=O)C[N+](=O)[O-])c1", "product": "CC(=O)Nc1[c]ccc(C(=O)C[N+](=O)[O-])c1 + [H]", "bond_dissociation_enthalpy_kj_per_mol": 474}
{"substituent": "hydroxy", "molecule": "CC(=O)Nc1cccc(C(=O)CO)c1", "product": "CC(=O)Nc1[c]ccc(C(=O)CO)c1 + [H]", "bond_dissociation_enthalpy_kj_per_mol": 474}
{"substituent": "methyl", "molecule": "CCC(=O)c1cccc(NC(C)=O)c1", "product": "CCC(=O)c1cc[c]c(NC(C)=O)c1 + [H]", "bond_dissociation_enthalpy_kj_per_mol": 474}
{"substituent": "aminomethyl", "molecule": "CC(=O)Nc1cccc(C(=O)CCN)c1", "product": "CC(=O)Nc1[c]ccc(C(=O)CCN)c1 + [H]", "bond_dissociation_enthalpy_kj_per_mol": 474}
{"substituent": "H", "molecule": "CC(=O)Nc1cccc(C(C)=O)c1", "product": "CC(=O)Nc1[c]ccc(C(C)=O)c1 + [H]", "bond_dissociation_enthalpy_kj_per_mol": 474}
{"substituent": "mercapto", "molecule": "CC(=O)Nc1cccc(C(=O)CS)c1", "product": "CC(=O)Nc1[c]ccc(C(=O)CS)c1 + [H]", "bond_dissociation_enthalpy_kj_per_mol": 474}
{"substituent": "methylthio", "molecule": "CSCC(=O)c1cccc(NC(C)=O)c1", "product": "CSCC(=O)c1cc[c]c(NC(C)=O)c1 + [H]", "bond_dissociation_enthalpy_kj_per_mol": 474}
{"substituent": "amino", "molecule": "CC(=O)Nc1cccc(C(=O)CN)c1", "product": "CC(=O)Nc1[c]ccc(C(=O)CN)c1 + [H]", "bond_dissociation_enthalpy_kj_per_mol": 474}
{"substituent": "bromo", "molecule": "CC(=O)Nc1cccc(C(=O)CBr)c1", "product": "CC(=O)Nc1[c]ccc(C(=O)CBr)c1 + [H]", "bond_dissociation_enthalpy_kj_per_mol": 474}
{"substituent": "chloro", "molecule": "CC(=O)Nc1cccc(C(=O)CCl)c1", "product": "CC(=O)Nc1[c]ccc(C(=O)CCl)c1 + [H]", "bond_dissociation_enthalpy_kj_per_mol": 474}
{"substituent": "acetamido", "molecule": "CC(=O)NCC(=O)c1cccc(NC(C)=O)c1", "product": "CC(=O)NCC(=O)c1cc[c]c(NC(C)=O)c1 + [H]", "bond_dissociation_enthalpy_kj_per_mol": 474}
{"substituent": "carbamoyl", "molecule": "CC(=O)Nc1cccc(C(=O)CC(N)=O)c1", "product": "CC(=O)Nc1[c]ccc(C(=O)CC(N)=O)c1 + [H]", "bond_dissociation_enthalpy_kj_per_mol": 474}
{"substituent": "acetyl", "molecule": "CC(=O)CC(=O)c1cccc(NC(C)=O)c1", "product": "CC(=O)CC(=O)c1cc[c]c(NC(C)=O)c1 + [H]", "bond_dissociation_enthalpy_kj_per_mol": 475}
{"substituent": "methoxycarbonyl", "molecule": "COC(=O)CC(=O)c1cccc(NC(C)=O)c1", "product": "COC(=O)CC(=O)c1cc[c]c(NC(C)=O)c1 + [H]", "bond_dissociation_enthalpy_kj_per_mol": 475}
{"substituent": "cyclopropyl", "molecule": "CC(=O)Nc1cccc(C(=O)CC2CC2)c1", "product": "CC(=O)Nc1[c]ccc(C(=O)CC2CC2)c1 + [H]", "bond_dissociation_enthalpy_kj_per_mol": 475}
{"substituent": "carboxy", "molecule": "CC(=O)Nc1cccc(C(=O)CC(=O)O)c1", "product": "CC(=O)Nc1[c]ccc(C(=O)CC(=O)O)c1 + [H]", "bond_dissociation_enthalpy_kj_per_mol": 475}
{"substituent": "methylsulfonyl", "molecule": "CC(=O)Nc1cccc(C(=O)CS(C)(=O)=O)c1", "product": "CC(=O)Nc1[c]ccc(C(=O)CS(C)(=O)=O)c1 + [H]", "bond_dissociation_enthalpy_kj_per_mol": 475}
{"substituent": "methoxy", "molecule": "COCC(=O)c1cccc(NC(C)=O)c1", "product": "COCC(=O)c1cc[c]c(NC(C)=O)c1 + [H]", "bond_dissociation_enthalpy_kj_per_mol": 475}
{"substituent": "ethynyl", "molecule": "C#CCC(=O)c1cccc(NC(C)=O)c1", "product": "C#CCC(=O)c1cc[c]c(NC(C)=O)c1 + [H]", "bond_dissociation_enthalpy_kj_per_mol": 475}
{"substituent": "isopropyl", "molecule": "CC(=O)Nc1cccc(C(=O)CC(C)C)c1", "product": "CC(=O)Nc1[c]ccc(C(=O)CC(C)C)c1 + [H]", "bond_dissociation_enthalpy_kj_per_mol": 475}

{"substituent": "vinyl", "molecule": "C=CC(O)CS(C)(=O)=O", "product": "C=C[C](O)CS(C)(=O)=O + [H]", "bond_dissociation_enthalpy_kj_per_mol": 323}
{"substituent": "4-fluorophenyl", "molecule": "CS(=O)(=O)CC(O)c1ccc(F)cc1", "product": "CS(=O)(=O)C[C](O)c1ccc(F)cc1 + [H]", "bond_dissociation_enthalpy_kj_per_mol": 341}
{"substituent": "cyano", "molecule": "CS(=O)(=O)CC(O)C#N", "product": "CS(=O)(=O)C[C](O)C#N + [H]", "bond_dissociation_enthalpy_kj_per_mol": 353}
{"substituent": "trimethylsilyl", "molecule": "C[Si](C)(C)C(O)CS(C)(=O)=O", "product": "C[Si](C)(C)[C](O)CS(C)(=O)=O + [H]", "bond_dissociation_enthalpy_kj_per_mol": 362}
{"substituent": "chloromethyl", "molecule": "CS(=O)(=O)CC(O)CCl", "product": "CS(=O)(=O)C[C](O)CCl + [H]", "bond_dissociation_enthalpy_kj_per_mol": 377}
{"substituent": "benzyl", "molecule": "CS(=O)(=O)CC(O)Cc1ccccc1", "product": "CS(=O)(=O)C[C](O)Cc1ccccc1 + [H]", "bond_dissociation_enthalpy_kj_per_mol": 383}
{"substituent": "H", "molecule": "CS(=O)(=O)CCO", "product": "CS(=O)(=O)C[CH]O + [H]", "bond_dissociation_enthalpy_kj_per_mol": 386}
{"substituent": "methoxymethyl", "molecule": "COCC(O)CS(C)(=O)=O", "product": "COC[C](O)CS(C)(=O)=O + [H]", "bond_dissociation_enthalpy_kj_per_mol": 386}
{"substituent": "cyanomethyl", "molecule": "CS(=O)(=O)CC(O)CC#N", "product": "CS(=O)(=O)C[C](O)CC#N + [H]", "bond_dissociation_enthalpy_kj_per_mol": 387}
{"substituent": "trifluoromethyl", "molecule": "CS(=O)(=O)CC(O)C(F)(F)F", "product": "CS(=O)(=O)C[C](O)C(F)(F)F + [H]", "bond_dissociation_enthalpy_kj_per_mol": 387}
{"substituent": "bromo", "molecule": "CS(=O)(=O)CC(O)Br", "product": "CS(=O)(=O)C[C](O)Br + [H]", "bond_dissociation_enthalpy_kj_per_mol": 394}
{"substituent": "trifluoromethoxy", "molecule": "CS(=O)(=O)CC(O)OC(F)(F)F", "product": "CS(=O)(=O)C[C](O)OC(F)(F)F + [H]", "bond_dissociation_enthalpy_kj_per_mol": 408}

{"substituent": "formyl", "molecule": "NC(C=O)C(=O)OCC1CC1", "product": "N[CH]C=O + O=[C]OCC1CC1", "bond_dissociation_enthalpy_kj_per_mol": 281}
{"substituent": "vinyl", "molecule": "C=CC(N)C(=O)OCC1CC1", "product": "C=C[CH]N + O=[C]OCC1CC1", "bond_dissociation_enthalpy_kj_per_mol": 296}
{"substituent": "methoxycarbonyl", "molecule": "COC(=O)C(N)C(=O)OCC1CC1", "product": "COC(=O)[CH]N + O=[C]OCC1CC1", "bond_dissociation_enthalpy_kj_per_mol": 298}
{"substituent": "carboxy", "molecule": "NC(C(=O)O)C(=O)OCC1CC1", "product": "N[CH]C(=O)O + O=[C]OCC1CC1", "bond_dissociation_enthalpy_kj_per_mol": 299}
{"substituent": "ethynyl", "molecule": "C#CC(N)C(=O)OCC1CC1", "product": "C#C[CH]N + O=[C]OCC1CC1", "bond_dissociation_enthalpy_kj_per_mol": 303}
{"substituent": "cyano", "molecule": "N#CC(N)C(=O)OCC1CC1", "product": "N#C[CH]N + O=[C]OCC1CC1", "bond_dissociation_enthalpy_kj_per_mol": 305}
{"substituent": "phenyl", "molecule": "NC(C(=O)OCC1CC1)c1ccccc1", "product": "N[CH]c1ccccc1 + O=[C]OCC1CC1", "bond_dissociation_enthalpy_kj_per_mol": 309}
{"substituent": "nitro", "molecule": "NC(C(=O)OCC1CC1)[N+](=O)[O-]", "product": "N[CH][N+](=O)[O-] + O=[C]OCC1CC1", "bond_dissociation_enthalpy_kj_per_mol": 310}
{"substituent": "carbamoyl", "molecule": "NC(=O)C(N)C(=O)OCC1CC1", "product": "N[CH]C(N)=O + O=[C]OCC1CC1", "bond_dissociation_enthalpy_kj_per_mol": 314}
{"substituent": "methylsulfonyl", "molecule": "CS(=O)(=O)C(N)C(=O)OCC1CC1", "product": "CS(=O)(=O)[CH]N + O=[C]OCC1CC1", "bond_dissociation_enthalpy_kj_per_mol": 340}
{"substituent": "mercapto", "molecule": "NC(S)C(=O)OCC1CC1", "product": "N[CH]S + O=[C]OCC1CC1", "bond_dissociation_enthalpy_kj_per_mol": 342}
{"substituent": "trifluoromethyl", "molecule": "NC(C(=O)OCC1CC1)C(F)(F)F", "product": "N[CH]C(F)(F)F + O=[C]OCC1CC1", "bond_dissociation_enthalpy_kj_per_mol": 344}
{"substituent": "methylthio", "molecule": "CSC(N)C(=O)OCC1CC1", "product": "CS[CH]N + O=[C]OCC1CC1", "bond_dissociation_enthalpy_kj_per_mol": 347}
{"substituent": "dimethylamino", "molecule": "CN(C)C(N)C(=O)OCC1CC1", "product": "CN(C)[CH]N + O=[C]OCC1CC1", "bond_dissociation_enthalpy_kj_per_mol": 354}
{"substituent": "amino", "molecule": "NC(N)C(=O)OCC1CC1", "product": "N[CH]N + O=[C]OCC1CC1", "bond_dissociation_enthalpy_kj_per_mol": 355}
{"substituent": "cyclopropyl", "molecule": "NC(C(=O)OCC1CC1)C1CC1", "product": "N[CH]C1CC1 + O=[C]OCC1CC1", "bond_dissociation_enthalpy_kj_per_mol": 357}
{"substituent": "aminomethyl", "molecule": "NCC(N)C(=O)OCC1CC1", "product": "N[CH]CN + O=[C]OCC1CC1", "bond_dissociation_enthalpy_kj_per_mol": 357}
{"substituent": "tert-butyl", "molecule": "CC(C)(C)C(N)C(=O)OCC1CC1", "product": "CC(C)(C)[CH]N + O=[C]OCC1CC1", "bond_dissociation_enthalpy_kj_per_mol": 360}
{"substituent": "methoxy", "molecule": "COC(N)C(=O)OCC1CC1", "product": "CO[CH]N + O=[C]OCC1CC1", "bond_dissociation_enthalpy_kj_per_mol": 360}
{"substituent": "acetamido", "molecule": "CC(=O)NC(N)C(=O)OCC1CC1", "product": "CC(=O)N[CH]N + O=[C]OCC1CC1", "bond_dissociation_enthalpy_kj_per_mol": 360}
{"substituent": "methyl", "molecule": "CC(N)C(=O)OCC1CC1", "product": "C[CH]N + O=[C]OCC1CC1", "bond_dissociation_enthalpy_kj_per_mol": 360}
{"substituent": "H", "molecule": "NCC(=O)OCC1CC1", "product": "[CH2]N + O=[C]OCC1CC1", "bond_dissociation_enthalpy_kj_per_mol": 361}
{"substituent": "isopropyl", "molecule": "CC(C)C(N)C(=O)OCC1CC1", "product": "CC(C)[CH]N + O=[C]OCC1CC1", "bond_dissociation_enthalpy_kj_per_mol": 362}
{"substituent": "chloro", "molecule": "NC(Cl)C(=O)OCC1CC1", "product": "N[CH]Cl + O=[C]OCC1CC1", "bond_dissociation_enthalpy_kj_per_mol": 363}
{"substituent": "ethyl", "molecule": "CCC(N)C(=O)OCC1CC1", "product": "CC[CH]N + O=[C]OCC1CC1", "bond_dissociation_enthalpy_kj_per_mol": 363}
{"substituent": "benzyl", "molecule": "NC(Cc1ccccc1)C(=O)OCC1CC1", "product": "N[CH]Cc1ccccc1 + O=[C]OCC1CC1", "bond_dissociation_enthalpy_kj_per_mol": 364}
{"substituent": "acetoxy", "molecule": "CC(=O)OC(N)C(=O)OCC1CC1", "product": "CC(=O)O[CH]N + O=[C]OCC1CC1", "bond_dissociation_enthalpy_kj_per_mol": 365}
{"substituent": "hydroxymethyl", "molecule": "NC(CO)C(=O)OCC1CC1", "product": "N[CH]CO + O=[C]OCC1CC1", "bond_dissociation_enthalpy_kj_per_mol": 367}
{"substituent": "hydroxy", "molecule": "NC(O)C(=O)OCC1CC1", "product": "N[CH]O + O=[C]OCC1CC1", "bond_dissociation_enthalpy_kj_per_mol": 369}
{"substituent": "bromo", "molecule": "NC(Br)C(=O)OCC1CC1", "product": "N[CH]Br + O=[C]OCC1CC1", "bond_dissociation_enthalpy_kj_per_mol": 372}
{"substituent": "fluoro", "molecule": "NC(F)C(=O)OCC1CC1", "product": "N[CH]F + O=[C]OCC1CC1", "bond_dissociation_enthalpy_kj_per_mol": 375}